## Tautomeric equilibria (computed, gas phase, 298.15 K, ±0.4 to 0.9 kcal/mol)

tautomer A: tautomer B, ΔH (A to B) (kcal/mol), ΔG (A to B) (kcal/mol)
- CP(CC(O)=Nc1ccc(N)cc1)c1cccc([N+](=O)[O-])c1: CP(CC(=O)Nc1ccc(N)cc1)c1cccc([N+](=O)[O-])c1, -9.8, -10.2
- CP(C=C(O)Nc1ccc(N)cc1)c1cccc([N+](=O)[O-])c1: CP(CC(=O)Nc1ccc(N)cc1)c1cccc([N+](=O)[O-])c1, -21.6, -21.5
- O=C1C=CN=C(Cl)C1: Oc1ccnc(Cl)c1, -16.9, -16.0
- O=c1cc[nH]c(Cl)c1: Oc1ccnc(Cl)c1, -5.6, -5.4
- C#Cc1nc2c(=N)[nH]nc(COC)c2n1C(N)=O: C#Cc1nc2c(N)nnc(COC)c2n1C(N)=O, -6.5, -6.2
- C#Cc1nc2c(N)nnc(COC)c2n1C(=N)O: C#Cc1nc2c(N)nnc(COC)c2n1C(N)=O, -16.1, -15.9
- C#Cc1nc2c(=N)[nH]nc(COC)c2n1C(=N)O: C#Cc1nc2c(N)nnc(COC)c2n1C(N)=O, -24.0, -24.3
- N=C(O)N1CCC(O)CC1: NC(=O)N1CCC(O)CC1, -15.2, -15.5
- CS(=O)(=O)COC(O)=CC(F)(F)F: CS(=O)(=O)COC(=O)CC(F)(F)F, -20.9, -21.2
- C=CC1=COC(=Cc2ccccc2)N1: C=Cc1coc(Cc2ccccc2)n1, -18.8, -18.9
- C=C(O)c1ccc(C(=O)O)s1: CC(=O)c1ccc(C(=O)O)s1, -12.2, -12.6
- COC(O)=C1CC([N+](=O)[O-])=C(O)O1: COC(=O)C1CC([N+](=O)[O-])C(=O)O1, -35.5, -35.6
- COC(=O)C1CC([N+](=O)[O-])=C(O)O1: COC(=O)C1CC([N+](=O)[O-])C(=O)O1, -10.5, -11.1
- COC(O)=C1CC(=[N+]([O-])O)C(=O)O1: COC(=O)C1CC([N+](=O)[O-])C(=O)O1, -29.7, -29.9
- COC(O)=C1CC([N+](=O)[O-])C(=O)O1: COC(=O)C1CC([N+](=O)[O-])C(=O)O1, -26.0, -25.7